Vibrations, computed (gas phase, harmonic):

O=C(Nc1cnncn1)c1nc[nH]n1, C6H5N7O:

Frequencies (harmonic, cm-1): 45, 50, 84, 98, 185, 216, 248, 322, 353, 379, 505, 554, 598, 624, 671, 684, 689, 713, 804, 809, 876, 887, 894, 939, 991, 994, 1001, 1013, 1063, 1113, 1153, 1160, 1207, 1261, 1301, 1328, 1356, 1367, 1463, 1482, 1487, 1530, 1562, 1585, 1616, 1787, 3206, 3255, 3276, 3557, 3664
Zero-point energy: 347 kJ/mol
Entropy at 298.15 K (vibrations below 60 cm^-1 counted as 60): 435.4 J/(mol K)
Rotational constants (GHz): 2.529, 0.334, 0.295

C(=C/c1ccccn1)/c1cccnc1, C12H10N2:

Frequencies (harmonic, cm-1): 33, 36, 76, 149, 164, 252, 259, 398, 411, 417, 444, 524, 538, 577, 629, 633, 710, 727, 755, 759, 790, 809, 822, 890, 915, 949, 978, 985, 993, 1006, 1008, 1014, 1043, 1059, 1068, 1115, 1136, 1166, 1180, 1206, 1245, 1255, 1274, 1291, 1326, 1366, 1424, 1451, 1467, 1506, 1516, 1611, 1613, 1635, 1637, 1686, 3153, 3159, 3173, 3176, 3182, 3190, 3191, 3207, 3208, 3214
Zero-point energy: 501 kJ/mol
Entropy at 298.15 K (vibrations below 60 cm^-1 counted as 60): 435.0 J/(mol K)
Rotational constants (GHz): 1.567, 0.427, 0.372

C(=C\c1ccccn1)/c1cccnc1, C12H10N2:

Frequencies (harmonic, cm-1): 18, 57, 74, 98, 195, 223, 272, 297, 403, 409, 464, 482, 542, 567, 629, 633, 680, 717, 752, 775, 817, 846, 879, 893, 907, 941, 967, 984, 999, 1004, 1010, 1011, 1040, 1063, 1069, 1116, 1136, 1165, 1203, 1226, 1233, 1269, 1275, 1325, 1337, 1354, 1373, 1458, 1467, 1508, 1512, 1610, 1617, 1632, 1638, 1693, 3164, 3169, 3170, 3176, 3178, 3183, 3187, 3201, 3209, 3215
Zero-point energy: 501 kJ/mol
Entropy at 298.15 K (vibrations below 60 cm^-1 counted as 60): 441.2 J/(mol K)
Rotational constants (GHz): 2.805, 0.272, 0.248

C[C@H]1CSC[C@H]2C[C@](C)(F)CC[C@H]21, C11H19FS:

Frequencies (harmonic, cm-1): 80, 104, 154, 169, 186, 230, 242, 245, 257, 266, 298, 337, 357, 369, 392, 426, 472, 519, 551, 577, 659, 749, 757, 772, 779, 843, 865, 889, 912, 915, 932, 946, 989, 999, 1015, 1052, 1064, 1067, 1106, 1124, 1140, 1161, 1180, 1194, 1208, 1218, 1254, 1267, 1283, 1293, 1307, 1317, 1336, 1351, 1368, 1377, 1384, 1397, 1402, 1412, 1416, 1421, 1470, 1473, 1475, 1487, 1495, 1503, 1504, 1507, 1512, 3021, 3029, 3031, 3036, 3038, 3041, 3044, 3046, 3047, 3053, 3083, 3087, 3094, 3096, 3103, 3108, 3110, 3126, 3132
Zero-point energy: 748 kJ/mol
Entropy at 298.15 K (vibrations below 60 cm^-1 counted as 60): 458.2 J/(mol K)
Rotational constants (GHz): 1.199, 0.503, 0.408